Proton affinities (computed, isolated molecules, 298.15 K, ±2 kJ/mol)

**CC(=O)NC(C)CCl**

ion formed	atom	proton affinity (kJ/mol)
CC(=[OH+])NC(C)CCl	O	892.0

**CNC(O)Cc1cc2nn[nH]c2cn1**

ion formed	atom	proton affinity (kJ/mol)
C[NH2+]C(O)Cc1cc2nn[nH]c2cn1	N	973.1
CNC(O)Cc1cc2nn[nH]c2c[nH+]1	N	966.1
CNC(O)Cc1cc2[nH+]n[nH]c2cn1	N	896.9
CNC(O)Cc1cc2n[nH+][nH]c2cn1	N	833.4

**NCc1cnc(Cc2ccccc2)cn1**

ion formed	atom	proton affinity (kJ/mol)
NCc1cnc(Cc2ccccc2)c[nH+]1	N	958.0
NCc1c[nH+]c(Cc2ccccc2)cn1	N	950.6
[NH3+]Cc1cnc(Cc2ccccc2)cn1	N	939.9

**c1ncc2ccsc2n1**

ion formed	atom	proton affinity (kJ/mol)
c1nc2sccc2c[nH+]1	N	916.4
c1ncc2ccsc2[nH+]1	N	895.0

**N#CCC(N)C[N+](=O)[O-]**

ion formed	atom	proton affinity (kJ/mol)
N#CCC([NH3+])C[N+](=O)[O-]	N	862.0
[NH+]#CCC(N)C[N+](=O)[O-]	N	802.9

**O=[N+]([O-])c1cc(C(F)(F)F)n[nH]1**

ion formed	atom	proton affinity (kJ/mol)
O=[N+]([O-])c1cc(C(F)(F)F)[nH+][nH]1	N	785.4

**NCC(=O)c1ccccc1**

ion formed	atom	proton affinity (kJ/mol)
[NH3+]CC(=O)c1ccccc1	N	928.5
NCC(=[OH+])c1ccccc1	O	910.3

**COC(C)CC1CC1**

ion formed	atom	proton affinity (kJ/mol)
C[OH+]C(C)CC1CC1	O	851.4

**CC(=O)CC=NCC=O**

ion formed	atom	proton affinity (kJ/mol)
CC(=O)CC=[NH+]CC=O	N	946.7

**SC1CN(Br)CCO1**

ion formed	atom	proton affinity (kJ/mol)
SC1C[NH+](Br)CCO1	N	882.8
[SH2+]C1CN(Br)CCO1	S	805.2
SC1CN(Br)CC[OH+]1	O	793.3

**COC(NC(=O)c1ccccc1)C(F)(F)F**

ion formed	atom	proton affinity (kJ/mol)
COC(NC(=[OH+])c1ccccc1)C(F)(F)F	O	875.0

**CC(=O)C=[O+][O-]**

ion formed	atom	proton affinity (kJ/mol)
CC(=[OH+])C=[O+][O-]	O	772.7